Tautomers (computed, gas phase, 298.15 K, ±1.7 kJ/mol)

{"tautomer_a": "COC(=O)CC(=S)OCc1ccc(Cl)cc1", "tautomer_b": "COC(=O)C=C(S)OCc1ccc(Cl)cc1", "delta_h_a_to_b_kj_per_mol": 28.9, "delta_g_a_to_b_kj_per_mol": 30.8}
{"tautomer_a": "COC(=O)CC(=S)OCc1ccc(Cl)cc1", "tautomer_b": "COC(O)=CC(=S)OCc1ccc(Cl)cc1", "delta_h_a_to_b_kj_per_mol": 32.4, "delta_g_a_to_b_kj_per_mol": 36.1}
{"tautomer_a": "COC(=O)COC(C)=S", "tautomer_b": "COC(O)=COC(C)=S", "delta_h_a_to_b_kj_per_mol": 111.5, "delta_g_a_to_b_kj_per_mol": 111.2}
{"tautomer_a": "COC(=O)COC(C)=S", "tautomer_b": "C=C(S)OCC(=O)OC", "delta_h_a_to_b_kj_per_mol": 66.4, "delta_g_a_to_b_kj_per_mol": 66.3}
{"tautomer_a": "COC(=O)COC(C)=S", "tautomer_b": "C=C(S)OC=C(O)OC", "delta_h_a_to_b_kj_per_mol": 168.7, "delta_g_a_to_b_kj_per_mol": 168.8}